Tautomers (calculated, isolated molecules, 298.15 K, ±0.02 eV):

{"tautomer_a": "O=CC1C=C(O)N(C2CC2)C1", "tautomer_b": "O=CC1CC(=O)N(C2CC2)C1", "delta_h_a_to_b_ev": -1.090, "delta_g_a_to_b_ev": -1.094, "b_at_equilibrium": ">99"}
{"tautomer_a": "OC=C1C=C(O)N(C2CC2)C1", "tautomer_b": "O=CC1CC(=O)N(C2CC2)C1", "delta_h_a_to_b_ev": -1.301, "delta_g_a_to_b_ev": -1.303, "b_at_equilibrium": ">99"}
{"tautomer_a": "O=C1CC(=CO)CN1C1CC1", "tautomer_b": "O=CC1CC(=O)N(C2CC2)C1", "delta_h_a_to_b_ev": -0.353, "delta_g_a_to_b_ev": -0.344, "b_at_equilibrium": ">99"}